## Calculated geometry and vibrations (gas phase, Å, at the energy minimum)

### COC/C(O)=C\OC(C)=O, C6H10O4

Harmonic vibrations (cm^-1): 20, 48, 65, 103, 112, 128, 183, 252, 296, 331, 353, 414, 456, 501, 546, 600, 615, 679, 829, 873, 938, 947, 1012, 1045, 1070, 1129, 1139, 1189, 1223, 1250, 1280, 1288, 1318, 1371, 1409, 1418, 1479, 1481, 1488, 1497, 1502, 1518, 1777, 1816, 3012, 3051, 3067, 3075, 3106, 3142, 3151, 3185, 3254, 3761
Zero-point energy: 101.2 kcal/mol
Entropy at 298.15 K (vibrations below 60 cm^-1 counted as 60): 448.3 J/(mol K)
Rotational constants (GHz): 2.563, 0.636, 0.566

20
C6H10O4
O 0.36 -2.68 0.23
H -1.46 -1.38 -1.15
H 2.41 -0.84 -0.70
C -0.90 -0.83 -0.41
H 0.76 0.45 1.27
C -2.39 2.46 -0.77
H 3.90 -0.89 0.27
C -2.11 1.04 -1.11
C 2.88 -0.52 0.23
H -3.03 2.90 -1.53
O -2.57 0.43 -2.03
H -2.88 2.51 0.20
H 1.22 -2.80 0.65
O -1.23 0.50 -0.22
O 2.20 -1.04 1.36
H -1.46 3.02 -0.69
H 2.89 0.57 0.26
C 0.06 -1.36 0.35
C 0.85 -0.63 1.40
H 0.49 -0.90 2.39

### COC/C(O)=C/Oc1ccccc1, C10H12O3

Harmonic vibrations (cm^-1): 37, 39, 53, 74, 118, 160, 204, 231, 283, 291, 313, 420, 438, 460, 484, 512, 541, 613, 622, 678, 703, 768, 794, 840, 847, 910, 943, 981, 999, 1017, 1020, 1044, 1050, 1098, 1126, 1167, 1172, 1188, 1188, 1191, 1244, 1256, 1273, 1322, 1336, 1354, 1366, 1462, 1488, 1492, 1501, 1511, 1524, 1530, 1640, 1650, 1770, 2980, 3000, 3011, 3058, 3146, 3185, 3192, 3204, 3210, 3214, 3245, 3781
Zero-point energy: 128.0 kcal/mol
Entropy at 298.15 K (vibrations below 60 cm^-1 counted as 60): 471.7 J/(mol K)
Rotational constants (GHz): 1.819, 0.347, 0.308

25
C10H12O3
H -3.17 1.53 -0.50
C 1.83 -0.21 -0.35
H 3.65 0.88 -0.14
C 3.21 -0.07 -0.40
O -2.80 0.45 1.23
H 1.56 -3.43 -1.33
H -4.84 0.41 0.86
O 1.12 0.90 0.03
C 2.02 -2.49 -1.07
H 4.02 -3.20 -1.43
O -0.84 2.54 -0.91
C 1.22 -1.42 -0.68
C -2.54 1.56 0.40
H 5.07 -1.03 -0.84
H 0.11 2.50 -1.10
C 3.40 -2.36 -1.13
H -4.33 1.35 2.28
H 0.15 -1.51 -0.65
C 3.99 -1.14 -0.80
H -2.76 2.49 0.92
C -4.13 0.46 1.69
C -1.11 1.55 -0.02
H -4.25 -0.42 2.32
H -0.39 -0.07 1.16
C -0.19 0.71 0.44

### COC/C=C(/C)O, C5H10O2

Harmonic vibrations (cm^-1): 83, 103, 162, 185, 239, 264, 345, 399, 472, 565, 693, 732, 769, 854, 923, 992, 1036, 1068, 1084, 1133, 1188, 1196, 1225, 1320, 1368, 1385, 1406, 1450, 1480, 1482, 1497, 1498, 1506, 1519, 1737, 3015, 3021, 3047, 3075, 3082, 3114, 3148, 3150, 3201, 3627
Zero-point energy: 92.7 kcal/mol
Entropy at 298.15 K (vibrations below 60 cm^-1 counted as 60): 368.5 J/(mol K)
Rotational constants (GHz): 4.925, 1.685, 1.522

17
C5H10O2
H 1.05 1.24 -1.05
H 0.83 -2.50 2.00
C 0.30 2.03 -1.01
O 0.51 0.07 1.66
C 1.04 -2.13 0.99
H 2.11 -1.92 0.94
C -1.43 0.51 -0.48
H 0.07 0.88 1.36
C -0.61 -0.74 -0.28
H 0.80 -2.91 0.27
O -0.74 1.70 -0.11
H -1.75 0.59 -1.52
C 0.25 -0.90 0.73
H -0.75 -1.55 -0.97
H -0.11 2.18 -2.02
H -2.32 0.50 0.15
H 0.75 2.95 -0.66

### COC/C=C(/O)CC(C)=O, C7H12O3

Harmonic vibrations (cm^-1): 43, 52, 73, 105, 140, 169, 213, 221, 265, 347, 362, 444, 455, 503, 516, 591, 638, 661, 821, 831, 842, 925, 932, 990, 1015, 1058, 1107, 1131, 1174, 1184, 1219, 1238, 1270, 1298, 1326, 1342, 1390, 1402, 1436, 1466, 1472, 1477, 1480, 1498, 1513, 1521, 1740, 1757, 3000, 3022, 3041, 3050, 3062, 3091, 3111, 3133, 3155, 3168, 3188, 3678
Zero-point energy: 116.3 kcal/mol
Entropy at 298.15 K (vibrations below 60 cm^-1 counted as 60): 443.1 J/(mol K)
Rotational constants (GHz): 1.735, 0.982, 0.735

22
C7H12O3
O 1.00 -1.55 0.34
O -0.82 2.60 -1.26
H -0.12 -2.45 1.81
H 2.18 2.03 -0.98
C 0.52 -2.41 -0.67
H -2.12 -1.33 1.08
H 1.28 -2.44 -1.46
C -1.20 -0.77 1.08
H -2.28 1.88 -0.13
H 1.46 0.50 -1.44
H 0.37 -3.42 -0.28
H -0.42 -2.05 -1.09
C -1.27 0.52 0.74
H 0.64 -0.91 2.20
C 0.07 1.95 -0.75
C 1.33 1.58 -1.49
C -0.08 1.44 0.67
C 0.09 -1.45 1.43
O -2.46 1.10 0.42
H -0.27 2.31 1.31
H 1.28 1.93 -2.52
H 0.82 0.94 1.00